# Computed bond dissociation enthalpy by substituent (isolated molecules, 298.15 K, ±2 kJ/mol)

substituent: molecule; product; bond dissociation enthalpy (kJ/mol)
vinyl: C=CCCCl; [CH2]C=C + [CH2]Cl; 309.0
difluoromethyl: FC(F)CCCl; [CH2]C(F)F + [CH2]Cl; 379.0
methoxymethyl: COCCCCl; [CH2]COC + [CH2]Cl; 377.2
chloro: ClCCCl; [CH2]Cl + [CH2]Cl; 363.4
propynyl: CC#CCCCl; [CH2]C#CC + [CH2]Cl; 322.7
isopropyl: CC(C)CCCl; [CH2]C(C)C + [CH2]Cl; 371.2
cyclopropyl: ClCCC1CC1; [CH2]Cl + [CH2]C1CC1; 360.0
4-aminophenyl: Nc1ccc(CCCl)cc1; [CH2]c1ccc(N)cc1 + [CH2]Cl; 318.2
benzyl: ClCCCc1ccccc1; [CH2]Cl + [CH2]Cc1ccccc1; 376.9
isopropenyl: C=C(C)CCCl; [CH2]C(=C)C + [CH2]Cl; 314.3
cyano: N#CCCCl; [CH2]C#N + [CH2]Cl; 336.4
2-hydroxyethyl: OCCCCCl; [CH2]CCO + [CH2]Cl; 372.9

acetyl: CC(=O)COC(=O)NCC#N; CC(=O)CO[C]=O + N#CC[NH]; 431.4
hydroxymethyl: N#CCNC(=O)OCCO; N#CC[NH] + O=[C]OCCO; 425.9
trifluoromethyl: N#CCNC(=O)OCC(F)(F)F; N#CC[NH] + O=[C]OCC(F)(F)F; 429.9
methoxy: COCOC(=O)NCC#N; COCO[C]=O + N#CC[NH]; 421.7
carboxy: N#CCNC(=O)OCC(=O)O; N#CC[NH] + O=[C]OCC(=O)O; 431.8
tert-butyl: CC(C)(C)COC(=O)NCC#N; CC(C)(C)CO[C]=O + N#CC[NH]; 423.3
dimethylamino: CN(C)COC(=O)NCC#N; CN(C)CO[C]=O + N#CC[NH]; 418.4
methoxycarbonyl: COC(=O)COC(=O)NCC#N; COC(=O)CO[C]=O + N#CC[NH]; 431.3
ethyl: CCCOC(=O)NCC#N; CCCO[C]=O + N#CC[NH]; 423.4
methyl: CCOC(=O)NCC#N; CCO[C]=O + N#CC[NH]; 423.6
vinyl: C=CCOC(=O)NCC#N; C=CCO[C]=O + N#CC[NH]; 424.5
ethynyl: C#CCOC(=O)NCC#N; C#CCO[C]=O + N#CC[NH]; 425.5

phenyl: OCCNc1cccc(-c2ccccc2)c1; [CH2]CO + [NH]c1cccc(-c2ccccc2)c1; 312.4
H: OCCNc1ccccc1; [CH2]CO + [NH]c1ccccc1; 310.6
methoxy: COc1cccc(NCCO)c1; COc1cccc([NH])c1 + [CH2]CO; 309.6
aminomethyl: NCc1cccc(NCCO)c1; [NH]c1cccc(CN)c1 + [CH2]CO; 310.7
tert-butyl: CC(C)(C)c1cccc(NCCO)c1; CC(C)(C)c1cccc([NH])c1 + [CH2]CO; 309.1
nitro: O=[N+]([O-])c1cccc(NCCO)c1; [NH]c1cccc([N+](=O)[O-])c1 + [CH2]CO; 322.9
chloro: OCCNc1cccc(Cl)c1; [CH2]CO + [NH]c1cccc(Cl)c1; 315.9
methylsulfonyl: CS(=O)(=O)c1cccc(NCCO)c1; CS(=O)(=O)c1cccc([NH])c1 + [CH2]CO; 321.3
bromo: OCCNc1cccc(Br)c1; [CH2]CO + [NH]c1cccc(Br)c1; 316.1
methoxycarbonyl: COC(=O)c1cccc(NCCO)c1; COC(=O)c1cccc([NH])c1 + [CH2]CO; 315.2
hydroxy: OCCNc1cccc(O)c1; [CH2]CO + [NH]c1cccc(O)c1; 311.5
mercapto: OCCNc1cccc(S)c1; [CH2]CO + [NH]c1cccc(S)c1; 313.4